## Tautomers (computed, isolated molecules, 298.15 K, ±3 kJ/mol)

tautomer A: tautomer B | ΔH (A to B) (kJ/mol) | ΔG (A to B) (kJ/mol) | B at equilibrium (%)
- C=C(O)Oc1ncccc1C(=O)OC: COC(=O)c1cccnc1OC(C)=O | -98 | -100 | >99